**Calculated tautomers (isolated molecules, 298.15 K, ±0.3 to 0.7 kcal/mol)**

tautomer A: tautomer B | ΔH (A to B) (kcal/mol) | ΔG (A to B) (kcal/mol) | B at equilibrium (%)
OCOC(O)=CCl: O=C(CCl)OCO | -25.5 | -25.3 | >99
C#Cc1c[nH]c(=NC(C)=O)[nH]1: C#Cc1c[nH]c(NC(C)=O)n1 | -5.7 | -5.8 | >99
C#Cc1cnc(NC(=C)O)[nH]1: C#Cc1c[nH]c(NC(C)=O)n1 | -25.9 | -26.0 | >99
C#Cc1cnc(NC(C)=O)[nH]1: C#Cc1c[nH]c(NC(C)=O)n1 | 0.5 | 0.6 | 26
C#Cc1c[nH]c(N=C(C)O)n1: C#Cc1c[nH]c(NC(C)=O)n1 | -4.2 | -5.0 | >99
C=C(O)Oc1ccc2cccc([N+](=O)[O-])c2c1: CC(=O)Oc1ccc2cccc([N+](=O)[O-])c2c1 | -24.8 | -25.3 | >99